Calculated bonds broken and formed (isolated molecules, 298.15 K, bond dissociation enthalpies in kJ/mol, ±2 kJ/mol):

N#Cc1ccc(N2CCN=N2)cc1 + CCl (chloromethane) → CN1CCN=N1 + N#Cc1ccc(Cl)cc1; broken N-C in N#Cc1ccc(N2CCN=N2)cc1 397.2, C-Cl in CCl (chloromethane) 349.7; formed N-C in CN1CCN=N1 325.2, C-Cl in N#Cc1ccc(Cl)cc1 404.0; ΔH 746.9 - 729.2 = 17.7 kJ/mol

NCc1ncccc1C=O + CCl (chloromethane) → C (methane) + NCc1nc(Cl)ccc1C=O; broken H-C in NCc1ncccc1C=O 448.9, C-Cl in CCl (chloromethane) 349.7; formed H-C in C (methane) 438.0, C-Cl in NCc1nc(Cl)ccc1C=O 388.0; ΔH 798.6 - 826.0 = -27.4 kJ/mol